Calculated tautomers (gas phase, 298.15 K, from a machine-learned potential, ±1.9 kJ/mol)

tautomer A	tautomer B	ΔH (A to B) (kJ/mol)	ΔG (A to B) (kJ/mol)
O=C1C=CCC(NCF)=C1	Oc1cccc(NCF)c1	-55	-53
O=C1CC=CC(=NCF)C1	Oc1cccc(NCF)c1	-90	-87
O=C1C=CC=C(NCF)C1	Oc1cccc(NCF)c1	-63	-60
OC1=CC(=NCF)CC=C1	Oc1cccc(NCF)c1	-108	-107